Reaction enthalpies from bond strengths, computed (isolated molecules, 298.15 K, bond dissociation enthalpies in kcal/mol, ±0.5 kcal/mol):

C=CC(OC=N)c1ccco1 + methane, C -> CC(OC=N)c1ccco1 + ethylene, C=C; broken C-C in C=CC(OC=N)c1ccco1 85.6, C-H in methane, C 104.7; formed C-C in CC(OC=N)c1ccco1 77.3, C-H in ethylene, C=C 110.5; ΔH 190.3 - 187.8 = 2.5 kcal/mol

C=CCC1CCC=C1Cc1ccccc1 + hydrogen sulfide, S -> SC1CCC=C1Cc1ccccc1 + propene, C=CC; broken C-C in C=CCC1CCC=C1Cc1ccccc1 61.5, S-H in hydrogen sulfide, S 90.9; formed C-S in SC1CCC=C1Cc1ccccc1 62.6, C-H in propene, C=CC 87.4; ΔH 152.4 - 150.0 = 2.4 kcal/mol

CC(O)CF + methane, C -> 2-propanol, CC(C)O + fluoromethane, CF; broken C-C in CC(O)CF 89.6, C-H in methane, C 104.7; formed C-C in 2-propanol, CC(C)O 86.8, C-H in fluoromethane, CF 101.0; ΔH 194.3 - 187.8 = 6.5 kcal/mol